# Enthalpies of homolysis, computed (isolated molecules, 298.15 K, ±2 kJ/mol)

## Cc1ccc(C=O)s1

bond: radicals formed | enthalpy of homolysis (kJ/mol)
- C-H: [CH2]c1ccc(C=O)s1 + [H] | 360
- C-H: Cc1ccc([C]=O)s1 + [H] | 377
- C-C: Cc1cc[c]s1 + [CH]=O | 440
- C-C: [CH3] + O=Cc1cc[c]s1 | 454
- C-H: Cc1[c]cc(C=O)s1 + [H] | 484
- C-H: Cc1c[c]c(C=O)s1 + [H] | 484

## Cc1ccc(CN)s1

- C-N: [CH2]c1ccc(C)s1 + [NH2] | 293
- C-H: Cc1ccc([CH]N)s1 + [H] | 332
- C-H: [CH2]c1ccc(CN)s1 + [H] | 362
- C-C: Cc1cc[c]s1 + [CH2]N | 419
- N-H: Cc1ccc(C[NH])s1 + [H] | 422
- C-C: [CH3] + NCc1cc[c]s1 | 451
- C-H: Cc1c[c]c(CN)s1 + [H] | 481
- C-H: Cc1[c]cc(CN)s1 + [H] | 481

## Cc1ccc(N(C)C)s1

- C-N: C[N]c1ccc(C)s1 + [CH3] | 253
- C-H: [CH2]c1ccc(N(C)C)s1 + [H] | 355
- C-H: [CH2]N(C)c1ccc(C)s1 + [H] | 379
- C-N: Cc1cc[c]s1 + C[N]C | 410
- C-C: [CH3] + CN(C)c1cc[c]s1 | 451
- C-H: Cc1[c]cc(N(C)C)s1 + [H] | 480
- C-H: Cc1c[c]c(N(C)C)s1 + [H] | 483

## Clc1ccc(Cl)s1

- C-Cl: [Cl] + Clc1cc[c]s1 | 408
- C-H: Clc1[c]cc(Cl)s1 + [H] | 490

## FC(F)(F)c1ccc(Cl)s1

- C-Cl: FC(F)(F)c1cc[c]s1 + [Cl] | 408
- C-C: F[C](F)F + Clc1cc[c]s1 | 472
- C-F: [F] + F[C](F)c1ccc(Cl)s1 | 488
- C-H: FC(F)(F)c1[c]cc(Cl)s1 + [H] | 490
- C-H: FC(F)(F)c1c[c]c(Cl)s1 + [H] | 493

## N#Cc1ccc(C#N)s1

- C-H: N#Cc1[c]cc(C#N)s1 + [H] | 494
- C-C: [C]#N + N#Cc1cc[c]s1 | 564